**Bonds broken and formed (computed, gas phase, 298.15 K, bond dissociation enthalpies in kJ/mol, machine-learned potential, ±2 kJ/mol)**

O=C(O)CC[N+](=O)[O-] + N → N[N+](=O)[O-] + CCC(=O)O
Broken: N-C in O=C(O)CC[N+](=O)[O-] 256.5, N-H in N 448.6
Formed: N-N in N[N+](=O)[O-] 215.4, C-H in CCC(=O)O 426.3
ΔH = 705.1 - 641.7 = 63.4 kJ/mol

NCC(=O)Nc1cccc([N+](=O)[O-])c1 + ClCl → Cl + NCC(=O)Nc1ccc(Cl)c([N+](=O)[O-])c1
Broken: H-C in NCC(=O)Nc1cccc([N+](=O)[O-])c1 486.0, Cl-Cl in ClCl 242.0
Formed: H-Cl in Cl 431.1, C-Cl in NCC(=O)Nc1ccc(Cl)c([N+](=O)[O-])c1 388.9
ΔH = 728.0 - 820.0 = -92.0 kJ/mol